Computed conformers (isolated molecules, atoms numbered as in the SMILES, hydrogens last, machine-learned potential, ±0.1 kcal/mol)

CN[C@H](Cc1n[nH]nc1C=O)[C@H]1C[C@](N)(O)[C@H](C(=O)OC)CN1

| conformer | shape | relative energy (kcal/mol) |
| --- | --- | --- |
| 1 | C1-N2-C3-C4 -81°; N2-C3-C4-C5 167°; C3-C4-C5-N6 -23°; N8-C9-C10-O11 -177°; N2-C3-C12-C13 -77°; C3 on C12 equatorial; N15 on C14 equatorial; O16 on C14 axial; C18 on C17 equatorial; hydrogen bond O16-H···O19 2.02 Å | 0.00 |
| 2 | C1-N2-C3-C4 -70°; N2-C3-C4-C5 -68°; C3-C4-C5-N6 58°; N8-C9-C10-O11 180°; N2-C3-C12-C13 -178°; C3 on C12 equatorial; N15 on C14 equatorial; O16 on C14 axial; C18 on C17 equatorial; hydrogen bond N15-H···O19 2.09 Å | 0.30 |
| 3 | C1-N2-C3-C4 -115°; N2-C3-C4-C5 60°; C3-C4-C5-N6 -99°; N8-C9-C10-O11 176°; N2-C3-C12-C13 -68°; C3 on C12 equatorial; N15 on C14 equatorial; O16 on C14 axial; C18 on C17 equatorial | 1.50 |
| 4 | C1-N2-C3-C4 82°; N2-C3-C4-C5 67°; C3-C4-C5-N6 100°; N8-C9-C10-O11 -12°; N2-C3-C12-C13 -176°; C3 on C12 equatorial; N15 on C14 equatorial; O16 on C14 axial; C18 on C17 equatorial; hydrogen bond O16-H···O19 2.02 Å | 4.16 |
| 5 | C1-N2-C3-C4 74°; N2-C3-C4-C5 179°; C3-C4-C5-N6 -74°; N8-C9-C10-O11 19°; N2-C3-C12-C13 -48°; C3 on C12 equatorial; N15 on C14 equatorial; O16 on C14 axial; C18 on C17 equatorial; hydrogen bond O16-H···O19 2.01 Å | 4.22 |

CN[C@H](Cc1n[nH]nc1C=O)[C@H]1C[C@](N)(O)[C@@H](C(=O)OC)CN1

| conformer | shape | relative energy (kcal/mol) |
| --- | --- | --- |
| 1 | C1-N2-C3-C4 75°; N2-C3-C4-C5 57°; C3-C4-C5-N6 70°; N8-C9-C10-O11 178°; N2-C3-C12-C13 -171°; C3 on C12 equatorial; N15 on C14 equatorial; O16 on C14 axial; C18 on C17 axial; hydrogen bond N15-H···O19 2.13 Å | 0.00 |
| 2 | C1-N2-C3-C4 -56°; N2-C3-C4-C5 -42°; C3-C4-C5-N6 -64°; N8-C9-C10-O11 -180°; N2-C3-C12-C13 -67°; C3 on C12 equatorial; N15 on C14 equatorial; O16 on C14 axial; C18 on C17 axial; hydrogen bond N15-H···O19 2.12 Å; hydrogen bond N23-H···N6 2.08 Å | 1.26 |
| 3 | C1-N2-C3-C4 -156°; N2-C3-C4-C5 75°; C3-C4-C5-N6 -105°; N8-C9-C10-O11 176°; N2-C3-C12-C13 62°; C3 on C12 equatorial; N15 on C14 equatorial; O16 on C14 axial; C18 on C17 axial | 2.34 |
| 4 | C1-N2-C3-C4 -49°; N2-C3-C4-C5 -53°; C3-C4-C5-N6 5°; N8-C9-C10-O11 179°; N2-C3-C12-C13 -70°; C3 on C12 equatorial; N15 on C14 equatorial; O16 on C14 axial; C18 on C17 axial; hydrogen bond N15-H···O19 2.11 Å; hydrogen bond N23-H···N6 2.21 Å | 2.63 |
| 5 | C1-N2-C3-C4 -107°; N2-C3-C4-C5 51°; C3-C4-C5-N6 81°; N8-C9-C10-O11 172°; N2-C3-C12-C13 -67°; C3 on C12 equatorial; N15 on C14 equatorial; O16 on C14 axial; C18 on C17 axial | 3.00 |

CN[C@H](Cc1n[nH]nc1C=O)[C@H]1C[C@@](N)(O)[C@H](C(=O)OC)CN1

| conformer | shape | relative energy (kcal/mol) |
| --- | --- | --- |
| 1 | C1-N2-C3-C4 -174°; N2-C3-C4-C5 69°; C3-C4-C5-N6 -112°; N8-C9-C10-O11 180°; N2-C3-C12-C13 61°; C3 on C12 equatorial; N15 on C14 axial; O16 on C14 equatorial; C18 on C17 equatorial; hydrogen bond O16-H···O19 2.11 Å | 0.00 |
| 2 | C1-N2-C3-C4 -105°; N2-C3-C4-C5 58°; C3-C4-C5-N6 -97°; N8-C9-C10-O11 177°; N2-C3-C12-C13 -172°; C3 on C12 equatorial; N15 on C14 axial; O16 on C14 equatorial; C18 on C17 equatorial | 2.00 |
| 3 | C1-N2-C3-C4 -129°; N2-C3-C4-C5 -172°; C3-C4-C5-N6 -56°; N8-C9-C10-O11 -171°; N2-C3-C12-C13 -59°; C3 on C12 equatorial; N15 on C14 axial; O16 on C14 equatorial; C18 on C17 equatorial; hydrogen bond N15-H···O19 2.10 Å | 3.41 |
| 4 | C1-N2-C3-C4 -166°; N2-C3-C4-C5 -45°; C3-C4-C5-N6 -101°; N8-C9-C10-O11 180°; N2-C3-C12-C13 60°; C3 on C12 equatorial; N15 on C14 axial; O16 on C14 equatorial; C18 on C17 equatorial; hydrogen bond N2-H···O11 2.09 Å | 3.81 |
| 5 | C1-N2-C3-C4 -70°; N2-C3-C4-C5 -76°; C3-C4-C5-N6 -92°; N8-C9-C10-O11 -167°; N2-C3-C12-C13 -79°; C3 on C12 equatorial; N15 on C14 axial; O16 on C14 equatorial; C18 on C17 equatorial; hydrogen bond N15-H···O19 2.09 Å | 4.50 |

CN[C@H](Cc1n[nH]nc1C=O)[C@H]1C[C@@](N)(O)[C@@H](C(=O)OC)CN1

| conformer | shape | relative energy (kcal/mol) |
| --- | --- | --- |
| 1 | C1-N2-C3-C4 -99°; N2-C3-C4-C5 58°; C3-C4-C5-N6 -99°; N8-C9-C10-O11 177°; N2-C3-C12-C13 -70°; hydrogen bond O16-H···O19 2.08 Å | 0.00 |
| 2 | C1-N2-C3-C4 -104°; N2-C3-C4-C5 47°; C3-C4-C5-N6 86°; N8-C9-C10-O11 173°; N2-C3-C12-C13 -66°; C3 on C12 equatorial; N15 on C14 axial; O16 on C14 equatorial; C18 on C17 axial; hydrogen bond O16-H···O19 2.06 Å | 0.48 |
| 3 | C1-N2-C3-C4 -78°; N2-C3-C4-C5 -70°; C3-C4-C5-N6 -90°; N8-C9-C10-O11 -180°; N2-C3-C12-C13 -179°; C3 on C12 axial; N15 on C14 equatorial; O16 on C14 axial; C18 on C17 equatorial | 0.90 |
| 4 | C1-N2-C3-C4 63°; N2-C3-C4-C5 61°; C3-C4-C5-N6 -103°; N8-C9-C10-O11 -176°; N2-C3-C12-C13 -160°; hydrogen bond O16-H···N23 2.04 Å | 1.30 |
| 5 | C1-N2-C3-C4 63°; N2-C3-C4-C5 52°; C3-C4-C5-N6 -109°; N8-C9-C10-O11 -177°; N2-C3-C12-C13 -176°; hydrogen bond O16-H···O19 2.05 Å | 1.93 |